Reaction enthalpies from bond strengths, calculated (isolated molecules, 298.15 K, bond dissociation enthalpies in kJ/mol, ±2 kJ/mol):

NC(CBr)CC1CC1 + ammonia (N) → aminocyclopropane (NC1CC1) + CC(N)CBr
Broken: C-C in NC(CBr)CC1CC1 415, N-H in ammonia (N) 449
Formed: C-N in aminocyclopropane (NC1CC1) 400, C-H in CC(N)CBr 429
ΔH = 864 - 829 = 35 kJ/mol

NC(CC(=O)O)CC(F)(F)F + water (O) → OCC(F)(F)F + NCCC(=O)O
Broken: C-C in NC(CC(=O)O)CC(F)(F)F 357, O-H in water (O) 496
Formed: C-O in OCC(F)(F)F 398, C-H in NCCC(=O)O 386
ΔH = 853 - 784 = 69 kJ/mol